Weakest bonds of unstable molecules, computed (gas phase, 298.15 K, from a machine-learned potential, ±0.5 kcal/mol):

| molecule | weakest bond | bond dissociation enthalpy (kcal/mol) |
| --- | --- | --- |
| NCNC(=O)CO[N+](=O)[O-] | N-O | 38.8 |
| COOCN(C)C | O-O | 38.2 |
| N#CCC(=O)CC(=O)OO | O-O | 46.8 |